Relaxed molecules, calculated positions (Å). Atoms in the order of the SMILES, hydrogens last

Positions:
C1 -0.059 -1.848 2.992
C2 0.461 -1.039 2.073
C3 0.078 -1.108 0.632
C4 1.210 -1.564 -0.273
Cl5 2.599 -0.446 -0.226
O6 -0.363 0.209 0.259
C7 -1.104 0.289 -0.868
O8 -1.424 -0.671 -1.522
C9 -1.411 1.711 -1.198
Si10 0.115 2.610 -1.856
H11 -0.812 -2.581 2.735
H12 0.253 -1.799 4.025
H13 1.210 -0.303 2.335
H14 -0.746 -1.809 0.489
H15 0.874 -1.616 -1.304
H16 1.565 -2.537 0.052
H17 -1.744 2.235 -0.303
H18 -2.200 1.728 -1.946
H19 1.059 2.875 -0.759
H20 -0.325 3.885 -2.452
H21 0.764 1.779 -2.887

Bonds of each atom but hydrogen, with their lengths:
C1: C2 1.330, H11 1.082, H12 1.080
C2: C1 1.330, C3 1.493, H13 1.082
C3: C2 1.493, C4 1.519, O6 1.438, H14 1.091
C4: C3 1.519, Cl5 1.784, H15 1.086, H16 1.086
Cl5: C4 1.784
O6: C3 1.438, C7 1.351
C7: O6 1.351, O8 1.205, C9 1.492
O8: C7 1.205
C9: C7 1.492, Si10 1.889, H17 1.089, H18 1.087
Si10: C9 1.889, H19 1.471, H20 1.475, H21 1.475

Double bonds: C1=C2, C7=O8

SMILES: C=C[C@H](CCl)OC(=O)C[SiH3]

---

Positions:
F1 2.985 -1.128 -3.339
C2 3.095 -1.280 -2.013
F3 3.260 -2.584 -1.774
F4 4.232 -0.670 -1.649
C5 1.910 -0.719 -1.288
C6 1.421 -1.347 -0.147
C7 0.350 -0.797 0.539
C8 -0.251 0.386 0.098
C9 -1.402 0.991 0.777
C10 -2.160 0.407 1.712
C11 -3.309 1.097 2.350
Cl12 -4.842 0.235 1.982
C13 0.265 1.011 -1.042
C14 1.334 0.465 -1.735
H15 1.876 -2.263 0.201
H16 -0.012 -1.288 1.431
H17 -1.656 1.998 0.461
H18 -1.974 -0.610 2.029
H19 -3.421 2.113 1.985
H20 -3.231 1.104 3.434
H21 -0.186 1.929 -1.391
H22 1.718 0.951 -2.620

Bonds of each atom but hydrogen, with their lengths:
F1: C2 1.339
C2: F1 1.339, F3 1.336, F4 1.341, C5 1.498
F3: C2 1.336
F4: C2 1.341
C5: C2 1.498, C6 1.391, C14 1.390
C6: C5 1.391, C7 1.386, H15 1.080
C7: C6 1.386, C8 1.398, H16 1.081
C8: C7 1.398, C9 1.467, C13 1.399
C9: C8 1.467, C10 1.338, H17 1.086
C10: C9 1.338, C11 1.484, H18 1.081
C11: C10 1.484, Cl12 1.797, H19 1.085, H20 1.087
Cl12: C11 1.797
C13: C8 1.399, C14 1.386, H21 1.081
C14: C5 1.390, C13 1.386, H22 1.080

Double bond: C9=C10
Aromatic bonds: C5:C6, C5:C14, C6:C7, C7:C8, C8:C13, C13:C14

SMILES: FC(F)(F)c1ccc(/C=C/CCl)cc1

---

Positions:
N1 0.162 -0.892 3.519
C2 -0.469 -0.924 2.550
C3 -1.239 -0.923 1.309
C4 -0.720 0.140 0.334
O5 -1.550 0.163 -0.823
C6 0.670 -0.171 -0.186
O7 0.667 -1.411 -0.911
B8 1.263 1.005 -1.079
O9 1.124 2.286 -0.652
O10 1.922 0.723 -2.229
H11 -1.169 -1.903 0.841
H12 -2.284 -0.732 1.551
H13 -0.702 1.118 0.820
H14 -2.406 0.532 -0.599
H15 1.328 -0.328 0.673
H16 -0.087 -1.369 -1.509
H17 1.549 2.914 -1.241
H18 1.944 -0.229 -2.367

Bonds of each atom but hydrogen, with their lengths:
N1: C2 1.157
C2: N1 1.157, C3 1.460
C3: C2 1.460, C4 1.533, H11 1.088, H12 1.090
C4: C3 1.533, O5 1.424, C6 1.516, H13 1.092
O5: C4 1.424, H14 0.959
C6: C4 1.516, O7 1.436, B8 1.591, H15 1.093
O7: C6 1.436, H16 0.963
B8: C6 1.591, O9 1.357, O10 1.355
O9: B8 1.357, H17 0.960
O10: B8 1.355, H18 0.962

Triple bond: N1#C2

SMILES: N#CC[C@H](O)[C@@H](O)B(O)O

---

Positions:
C1 -0.135 2.831 -0.743
C2 0.236 1.385 -0.589
O3 0.141 0.598 -1.509
C4 0.742 0.960 0.772
C5 0.769 -0.543 0.938
C6 -0.628 -1.120 0.867
O7 -1.626 -0.438 0.869
N8 -0.677 -2.517 0.900
C9 -0.687 -3.220 -0.155
S10 -0.616 -2.736 -1.836
H11 -0.267 3.076 -1.792
H12 0.619 3.476 -0.292
H13 -1.071 3.000 -0.210
H14 0.115 1.426 1.533
H15 1.744 1.380 0.890
H16 1.373 -1.017 0.163
H17 1.202 -0.831 1.897
H18 -0.745 -4.299 -0.055
H19 -0.489 -1.410 -1.646

Bonds of each atom but hydrogen, with their lengths:
C1: C2 1.501, H11 1.085, H12 1.090, H13 1.090
C2: C1 1.501, O3 1.214, C4 1.513
O3: C2 1.214
C4: C2 1.513, C5 1.512, H14 1.091, H15 1.093
C5: C4 1.512, C6 1.513, H16 1.091, H17 1.091
C6: C5 1.513, O7 1.209, N8 1.398
O7: C6 1.209
N8: C6 1.398, C9 1.268
C9: N8 1.268, S10 1.751, H18 1.085
S10: C9 1.751, H19 1.346

Double bonds: C2=O3, C6=O7, N8=C9

SMILES: CC(=O)CCC(=O)/N=C\S

---

Positions:
C1 -1.605 -2.725 1.361
C2 -0.418 -2.634 0.403
C3 0.048 -1.218 0.217
C4 -0.417 -0.435 -0.834
C5 -0.025 0.893 -0.984
C6 0.854 1.469 -0.071
S7 1.437 3.126 -0.152
C8 0.624 3.756 -1.623
C9 1.329 0.691 0.992
C10 0.929 -0.628 1.128
H11 -2.447 -2.148 0.982
H12 -1.340 -2.323 2.338
H13 -1.927 -3.757 1.491
H14 0.405 -3.240 0.785
H15 -0.697 -3.053 -0.565
H16 -1.098 -0.866 -1.557
H17 -0.405 1.463 -1.819
H18 0.962 4.783 -1.730
H19 0.916 3.193 -2.507
H20 -0.458 3.747 -1.512
H21 2.018 1.125 1.705
H22 1.314 -1.215 1.953

Bonds of each atom but hydrogen, with their lengths:
C1: C2 1.528, H11 1.089, H12 1.089, H13 1.089
C2: C1 1.528, C3 1.502, H14 1.091, H15 1.091
C3: C2 1.502, C4 1.391, C10 1.398
C4: C3 1.391, C5 1.393, H16 1.083
C5: C4 1.393, C6 1.392, H17 1.080
C6: C5 1.392, S7 1.758, C9 1.400
S7: C6 1.758, C8 1.795
C8: S7 1.795, H18 1.086, H19 1.088, H20 1.088
C9: C6 1.400, C10 1.385, H21 1.082
C10: C3 1.398, C9 1.385, H22 1.083

Aromatic bonds: C3:C4, C3:C10, C4:C5, C5:C6, C6:C9, C9:C10

SMILES: CCc1ccc(SC)cc1

---

Positions:
O1 0.272 2.016 1.868
C2 0.065 0.836 1.934
O3 -0.726 0.303 2.861
C4 0.796 -0.151 1.033
C5 0.157 -1.516 0.879
O6 -0.481 -2.127 1.707
N7 0.489 -1.976 -0.369
C8 1.093 -1.022 -1.182
O9 1.447 -1.217 -2.315
C10 1.137 0.286 -0.406
C11 0.200 1.298 -1.084
C12 -1.198 0.781 -1.348
O13 -1.733 0.312 -0.114
H14 -0.799 -0.659 2.711
H15 1.736 -0.347 1.562
H16 0.239 -2.896 -0.699
H17 2.148 0.682 -0.458
H18 0.648 1.561 -2.043
H19 0.157 2.191 -0.465
H20 -1.809 1.589 -1.755
H21 -1.176 -0.030 -2.083
H22 -2.658 0.089 -0.230

Bonds of each atom but hydrogen, with their lengths:
O1: C2 1.200
C2: O1 1.200, O3 1.330, C4 1.523
O3: C2 1.330, H14 0.976
C4: C2 1.523, C5 1.515, C10 1.542, H15 1.096
C5: C4 1.515, O6 1.211, N7 1.371
O6: C5 1.211
N7: C5 1.371, C8 1.391, H16 1.009
C8: N7 1.391, O9 1.203, C10 1.522
O9: C8 1.203
C10: C4 1.542, C8 1.522, C11 1.537, H17 1.087
C11: C10 1.537, C12 1.514, H18 1.091, H19 1.087
C12: C11 1.514, O13 1.424, H20 1.092, H21 1.095
O13: C12 1.424, H22 0.959

Double bonds: O1=C2, C5=O6, C8=O9

SMILES: O=C(O)[C@H]1C(=O)NC(=O)[C@H]1CCO